Reaction thermochemistry, computed (isolated molecules, 298.15 K, from a machine-learned potential, ±3 kJ/mol):

reaction: type, heat of reaction (kJ/mol), ΔG (kJ/mol)
COC(=O)C1CC(F)C(=O)O1 + ClCl (chlorine) -> COC(=O)C1OC(=O)C(F)C1Cl + Cl (hydrogen chloride): chlorination of a saturated carbon, -106, -103
COC(=O)C1CC(F)C(=O)O1 + ClCl (chlorine) -> COC(=O)C1(Cl)CC(F)C(=O)O1 + Cl (hydrogen chloride): chlorination of a saturated carbon, -114, -112
COC(=O)N1CCC(CO)CC1=O + O (water) -> CO (methanol) + O=C(O)N1CCC(CO)CC1=O: hydrolysis of the C(=O)-O bond, -15, -17
COC(=O)N1CCC(CO)CC1=O -> COC(=O)N1CCC(C=O)CC1=O + [H][H] (hydrogen): loss of hydrogen from the alcohol, 77, 40
O=[N+]([O-])OCCS + ClCl (chlorine) -> O=[N+]([O-])OC(Cl)CS + Cl (hydrogen chloride): chlorination of a saturated carbon, -124, -121
O=[N+]([O-])OCCS + C (methane) -> CCS + CO[N+](=O)[O-] (methyl nitrate): exchange of groups with methane, 19, 10